Geometry (calculated, gas phase, Å, at the energy minimum)

C=C[C@H](O)OC(=O)Cc1ccc(C#N)cc1, C12H11NO3

27
C12H11NO3
C -0.235 -3.331 -3.154
C -0.059 -2.569 -2.080
C -1.176 -2.115 -1.203
O -2.402 -2.398 -1.766
O -0.993 -0.679 -1.043
C -1.810 -0.119 -0.144
O -2.666 -0.724 0.456
C -1.514 1.351 0.031
C -0.187 1.552 0.719
C -0.122 1.608 2.110
C 1.096 1.765 2.756
C 2.267 1.868 2.004
C 3.529 2.040 2.663
N 4.548 2.181 3.196
C 2.213 1.809 0.610
C 0.990 1.650 -0.023
H -1.222 -3.649 -3.452
H 0.608 -3.647 -3.749
H 0.926 -2.245 -1.770
H -1.096 -2.537 -0.198
H -3.060 -2.234 -1.083
H -2.323 1.778 0.617
H -1.499 1.815 -0.954
H -1.030 1.528 2.692
H 1.146 1.813 3.833
H 3.124 1.891 0.035
H 0.946 1.597 -1.102

Rotational constants (GHz): 1.023, 0.248, 0.216

CO[C@](O)(CCCO)CC(C)=O, C8H16O4

28
C8H16O4
C -0.349 -2.010 -1.657
O 0.553 -1.330 -0.792
C -0.023 -0.327 0.054
O -0.635 0.667 -0.720
C 1.135 0.197 0.913
C 1.958 1.344 0.330
C 2.734 1.032 -0.937
O 1.879 0.747 -2.042
C -1.126 -0.935 0.926
C -1.861 0.124 1.730
C -3.140 0.651 1.144
O -1.430 0.508 2.796
H -1.075 -1.322 -2.089
H 0.253 -2.443 -2.451
H -0.866 -2.813 -1.132
H 0.056 1.052 -1.282
H 1.777 -0.657 1.136
H 0.712 0.534 1.858
H 1.312 2.206 0.148
H 2.675 1.656 1.093
H 3.416 0.195 -0.768
H 3.329 1.896 -1.227
H 1.577 -0.162 -1.909
H -0.668 -1.645 1.613
H -1.837 -1.455 0.285
H -3.878 -0.152 1.115
H -3.517 1.471 1.747
H -2.963 0.973 0.119

Rotational constants (GHz): 1.367, 0.645, 0.532

C=CC/C(CC#CC)=N/C, C9H13N

23
C9H13N
C -1.477 -3.077 -1.010
C -0.264 -2.794 -0.536
C 0.517 -1.563 -0.891
C 0.692 -0.664 0.307
C -0.558 0.075 0.761
C -0.666 1.372 0.092
C -0.720 2.433 -0.480
C -0.797 3.722 -1.161
N 1.837 -0.578 0.852
C 1.992 0.309 1.998
H -1.968 -2.420 -1.716
H -2.003 -3.973 -0.714
H 0.207 -3.469 0.169
H 1.511 -1.831 -1.248
H -0.006 -1.013 -1.677
H -1.430 -0.535 0.521
H -0.547 0.215 1.841
H -1.717 3.801 -1.737
H 0.042 3.849 -1.843
H -0.776 4.539 -0.442
H 1.561 1.296 1.820
H 1.520 -0.119 2.885
H 3.051 0.425 2.208

Rotational constants (GHz): 1.543, 0.781, 0.575